# Interaction energies, calculated (isolated molecules, molecules kept rigid in the shapes that they have in contact, zero with the same shapes far apart, ±0.4 kJ/mol)

## C=NC(=O)CS and fluorobenzene (Fc1ccccc1), S···C

distance (Å): interaction energy (kJ/mol)
3.56: -13
3.76: -20
3.96: -22
4.16: -21
4.36: -18
4.66: -15
4.96: -11
5.46: -7
5.96: -4
6.96: -2
7.96: -1
9.96: 0

## C#CC=S and water (O), S···H

2.12: -7
2.32: -17
2.52: -20
2.72: -19
2.92: -16
3.22: -12
3.52: -9
4.02: -5
4.52: -3
5.52: -1
6.52: -1
8.52: 0